# Reaction enthalpies from bond strengths, calculated (isolated molecules, 298.15 K, bond dissociation enthalpies in kcal/mol, ±0.6 kcal/mol)

CC(C)(C)C1CC(C(=O)O)C(=O)O1 + C → CC(=O)O + CC(C)(C)C1CCC(=O)O1; broken C-C in CC(C)(C)C1CC(C(=O)O)C(=O)O1 86.4, C-H in C 104.7; formed C-C in CC(=O)O 93.8, C-H in CC(C)(C)C1CCC(=O)O1 95.0; ΔH 191.1 - 188.8 = 2.3 kcal/mol